## Bonds broken and formed, calculated (gas phase, 298.15 K, bond dissociation enthalpies in kJ/mol, ±1.8 kJ/mol)

CPCCO + N (ammonia) -> CPCN + CO (methanol)
Broken: C-C in CPCCO 342, N-H in N (ammonia) 449
Formed: C-N in CPCN 334, C-H in CO (methanol) 402
ΔH = 791 - 736 = 55 kJ/mol

FCN=C=S + Cl (hydrogen chloride) -> S=C=NCCl + F (hydrogen fluoride)
Broken: C-F in FCN=C=S 430, Cl-H in Cl (hydrogen chloride) 431
Formed: C-Cl in S=C=NCCl 301, F-H in F (hydrogen fluoride) 570
ΔH = 861 - 871 = -10 kJ/mol